A molecule relaxed and distorted, calculated positions (Å). Atoms in the order of the SMILES, hydrogens last

**CS(=O)(=O)c1cc(-c2ccncc2)no1**

3.534 eV higher:
C1: at (-3.464, 2.276, -1.498)
S2: at (-2.120, 1.581, -2.413)
O3: at (-1.227, 2.438, -2.781)
O4: at (-2.662, 0.658, -3.373)
C5: at (-1.196, 0.495, -1.146)
C6: at (-0.011, 0.512, -0.839)
C7: at (0.075, -0.477, 0.218)
C8: at (1.306, -0.978, 0.880)
C9: at (2.546, -0.415, 0.748)
C10: at (3.548, -0.834, 1.501)
N11: at (3.469, -1.797, 2.452)
C12: at (2.265, -2.420, 2.638)
C13: at (1.137, -1.973, 1.854)
N14: at (-1.011, -1.071, 0.266)
O15: at (-1.824, -0.471, -0.561)
H16: at (-4.057, 1.327, -1.090)
H17: at (-3.964, 2.770, -2.108)
H18: at (-2.988, 2.788, -0.660)
H19: at (0.792, 1.214, -1.105)
H20: at (2.679, 0.394, 0.094)
H21: at (4.595, -0.390, 1.421)
H22: at (2.159, -3.113, 3.349)
H23: at (0.255, -2.427, 2.082)

Relaxed:
C1: at (-3.432, 2.164, -1.428)
S2: at (-2.120, 1.485, -2.385)
O3: at (-1.205, 2.523, -2.743)
O4: at (-2.678, 0.617, -3.369)
C5: at (-1.263, 0.499, -1.202)
C6: at (0.021, 0.557, -0.784)
C7: at (0.102, -0.521, 0.147)
C8: at (1.260, -0.962, 0.935)
C9: at (2.512, -0.386, 0.746)
C10: at (3.578, -0.833, 1.519)
N11: at (3.475, -1.791, 2.441)
C12: at (2.267, -2.338, 2.611)
C13: at (1.139, -1.965, 1.895)
N14: at (-1.050, -1.143, 0.259)
O15: at (-1.926, -0.501, -0.602)
H16: at (-4.039, 1.348, -1.044)
H17: at (-4.011, 2.779, -2.114)
H18: at (-3.014, 2.767, -0.629)
H19: at (0.770, 1.261, -1.093)
H20: at (2.669, 0.391, 0.012)
H21: at (4.562, -0.401, 1.388)
H22: at (2.200, -3.113, 3.362)
H23: at (0.185, -2.438, 2.077)